Relaxed molecules: computed positions (Å); atoms in no particular order

Positions:
H1 -2.179 -0.911 -0.351
H2 -3.130 -1.755 -1.575
H3 -0.679 -1.941 -2.081
C4 -0.296 0.163 -2.114
C5 1.478 -0.626 1.147
H6 0.148 2.371 1.952
C7 -2.458 -0.917 -1.405
H8 -1.525 -1.071 -3.347
C9 1.679 0.597 3.341
H10 -0.815 1.082 -2.380
H11 1.704 -0.378 3.825
C12 1.170 0.488 1.933
H13 2.693 0.999 3.358
C14 1.028 -0.727 -0.161
H15 -3.009 0.002 -1.611
H16 -0.650 2.198 -0.372
C17 0.400 1.498 1.365
H18 1.050 1.258 3.936
C19 -1.229 -1.026 -2.298
C20 -0.051 1.401 0.051
H21 2.076 -1.424 1.569
C22 0.253 0.287 -0.723
Cl23 1.053 0.032 -3.307
H24 1.289 -1.595 -0.754

Bonds of each atom but hydrogen, with their lengths:
C4: H10 1.088, C19 1.523, C22 1.501, Cl23 1.806
C5: C12 1.398, C14 1.387, H21 1.083
C7: H1 1.090, H2 1.088, H15 1.091, C19 1.523
C9: H11 1.089, C12 1.501, H13 1.091, H18 1.089
C12: C5 1.398, C9 1.501, C17 1.391
C14: C5 1.387, C22 1.395, H24 1.083
C17: H6 1.082, C12 1.391, C20 1.393
C19: H3 1.089, C4 1.523, C7 1.523, H8 1.091
C20: H16 1.083, C17 1.393, C22 1.390
C22: C4 1.501, C14 1.395, C20 1.390
Cl23: C4 1.806

Aromatic bonds: C5:C12, C5:C14, C12:C17, C14:C22, C17:C20, C20:C22

SMILES: CC[C@H](Cl)c1ccc(C)cc1

Atoms in the order of the SMILES: C7, C19, C4, Cl23, C22, C20, C17, C12, C9, C5, C14

Positions:
H1 -2.637 -0.380 -4.477
H2 -0.811 -0.498 1.333
H3 3.188 0.867 2.986
H4 2.437 0.399 4.577
H5 0.192 0.317 3.509
H6 0.109 -2.924 -2.974
H7 -2.653 0.816 -3.179
H8 0.802 0.534 -1.123
P9 -0.729 -0.649 -3.017
H10 0.990 2.458 4.492
C11 -2.466 -0.231 -3.410
C12 -0.825 -2.457 -3.284
H13 -0.968 -2.655 -4.346
C14 0.905 0.734 1.509
C15 -0.007 -0.015 -0.624
N16 -0.887 -0.671 -1.282
H17 1.748 2.918 2.901
H18 -3.153 -0.855 -2.837
H19 1.677 1.260 0.953
C20 -0.021 0.043 0.828
C21 2.324 0.908 3.632
C22 1.466 2.130 3.582
H23 -1.649 -2.888 -2.716
C24 0.968 0.841 2.969

Bonds of each atom but hydrogen, with their lengths:
P9: C11 1.829, C12 1.830, N16 1.742
C11: H1 1.091, H7 1.088, P9 1.829, H18 1.091
C12: H6 1.089, P9 1.830, H13 1.090, H23 1.090
C14: H19 1.087, C20 1.341, C24 1.465
C15: H8 1.098, N16 1.280, C20 1.453
N16: P9 1.742, C15 1.280
C20: H2 1.082, C14 1.341, C15 1.453
C21: H3 1.080, H4 1.079, C22 1.494, C24 1.511
C22: H10 1.078, H17 1.079, C21 1.494, C24 1.512
C24: H5 1.081, C14 1.465, C21 1.511, C22 1.512

Double bonds: C14=C20, C15=N16

SMILES: CP(C)/N=C/C=C/C1CC1

Atoms in the order of the SMILES: C11, P9, C12, N16, C15, C20, C14, C24, C22, C21